# Bond lengths and angles, calculated (gas phase, atoms numbered as in the SMILES, hydrogens last)

## FC(F)(F)OCSSCCCl

bond: length (Å)
F1-C2: 1.335
C2-F3: 1.318
C2-F4: 1.337
C2-O5: 1.344
O5-C6: 1.431
C6-S7: 1.801
S7-S8: 2.035
S8-C9: 1.817
C9-C10: 1.510
C10-Cl11: 1.787
C6-H12: 1.084
C6-H13: 1.089
C9-H14: 1.087
C9-H15: 1.091
C10-H16: 1.085
C10-H17: 1.086

angle: value (degrees)
F1-C2-F3: 108.7
F1-C2-F4: 106.6
F1-C2-O5: 112.8
F3-C2-F4: 108.5
F3-C2-O5: 108.0
F4-C2-O5: 112.1
C2-O5-C6: 115.7
O5-C6-S7: 114.0
C6-S7-S8: 101.5
S7-S8-C9: 102.7
S8-C9-C10: 111.5
C9-C10-Cl11: 109.8

## FC(F)(F)OCSSCc1cccs1

bond: length (Å)
F1-C2: 1.337
C2-F3: 1.340
C2-F4: 1.319
C2-O5: 1.340
O5-C6: 1.434
C6-S7: 1.792
S7-S8: 2.028
S8-C9: 1.835
C9-C10: 1.484
C10:C11: 1.369
C11:C12: 1.422
C12:C13: 1.366
C13:S14: 1.712
S14:C10: 1.721
C6-H15: 1.091
C6-H16: 1.087
C9-H17: 1.088
C9-H18: 1.091
C11-H19: 1.080
C12-H20: 1.079
C13-H21: 1.077

angle: value (degrees)
F1-C2-F3: 106.5
F1-C2-F4: 108.4
F1-C2-O5: 112.7
F3-C2-F4: 108.5
F3-C2-O5: 112.3
F4-C2-O5: 108.4
C2-O5-C6: 114.3
O5-C6-S7: 109.3
C6-S7-S8: 103.0
S7-S8-C9: 102.3
S8-C9-C10: 113.3
C9-C10-C11: 127.1
C9-C10-S14: 121.7
C11-C10-S14: 110.9

## FC(F)(F)OCSSCc1ccncc1

bond: length (Å)
F1-C2: 1.320
C2-F3: 1.337
C2-F4: 1.336
C2-O5: 1.343
O5-C6: 1.440
C6-S7: 1.786
S7-S8: 2.029
S8-C9: 1.830
C9-C10: 1.494
C10:C11: 1.390
C11:C12: 1.391
C12:N13: 1.333
N13:C14: 1.338
C14:C15: 1.387
C15:C10: 1.393
C6-H16: 1.087
C6-H17: 1.090
C9-H18: 1.087
C9-H19: 1.091
C11-H20: 1.081
C12-H21: 1.082
C14-H22: 1.082
C15-H23: 1.082

angle: value (degrees)
F1-C2-F3: 108.3
F1-C2-F4: 108.6
F1-C2-O5: 108.1
F3-C2-F4: 106.7
F3-C2-O5: 112.5
F4-C2-O5: 112.4
C2-O5-C6: 114.5
O5-C6-S7: 109.1
C6-S7-S8: 102.1
S7-S8-C9: 103.5
S8-C9-C10: 113.2
C9-C10-C11: 120.8
C9-C10-C15: 121.6
C11-C10-C15: 117.6

## FC(F)CSSCC(F)F

bond: length (Å)
F1-C2: 1.360
C2-F3: 1.354
C2-C4: 1.507
C4-S5: 1.810
S5-S6: 2.036
S6-C7: 1.810
C7-C8: 1.507
C8-F9: 1.360
C8-F10: 1.354
C2-H11: 1.089
C4-H12: 1.088
C4-H13: 1.090
C7-H14: 1.090
C7-H15: 1.088
C8-H16: 1.089

angle: value (degrees)
F1-C2-F3: 107.2
F1-C2-C4: 108.9
F3-C2-C4: 110.1
C2-C4-S5: 112.4
C4-S5-S6: 102.2
S5-S6-C7: 102.1
S6-C7-C8: 112.5
C7-C8-F9: 108.8
C7-C8-F10: 110.2
F9-C8-F10: 107.2

## FC(F)CSSCOC(F)(F)F

bond: length (Å)
F1-C2: 1.359
C2-F3: 1.356
C2-C4: 1.506
C4-S5: 1.811
S5-S6: 2.035
S6-C7: 1.787
C7-O8: 1.436
O8-C9: 1.344
C9-F10: 1.318
C9-F11: 1.336
C9-F12: 1.336
C2-H13: 1.089
C4-H14: 1.086
C4-H15: 1.090
C7-H16: 1.087
C7-H17: 1.090

angle: value (degrees)
F1-C2-F3: 107.1
F1-C2-C4: 108.8
F3-C2-C4: 110.3
C2-C4-S5: 112.6
C4-S5-S6: 102.3
S5-S6-C7: 102.0
S6-C7-O8: 109.1
C7-O8-C9: 114.6
O8-C9-F10: 108.1
O8-C9-F11: 112.2
O8-C9-F12: 112.4
F10-C9-F11: 108.6
F10-C9-F12: 108.5
F11-C9-F12: 106.7

## FC(F)CSSCc1ccccc1

bond: length (Å)
F1-C2: 1.362
C2-F3: 1.356
C2-C4: 1.505
C4-S5: 1.813
S5-S6: 2.031
S6-C7: 1.830
C7-C8: 1.495
C8:C9: 1.397
C9:C10: 1.388
C10:C11: 1.393
C11:C12: 1.389
C12:C13: 1.392
C13:C8: 1.393
C2-H14: 1.088
C4-H15: 1.087
C4-H16: 1.091
C7-H17: 1.088
C7-H18: 1.091
C9-H19: 1.083
C10-H20: 1.081
C11-H21: 1.081
C12-H22: 1.081
C13-H23: 1.082

angle: value (degrees)
F1-C2-F3: 106.9
F1-C2-C4: 108.9
F3-C2-C4: 110.5
C2-C4-S5: 112.7
C4-S5-S6: 103.3
S5-S6-C7: 103.3
S6-C7-C8: 112.8
C7-C8-C9: 120.6
C7-C8-C13: 120.2
C9-C8-C13: 119.1
C8-C9-C10: 120.5
C9-C10-C11: 120.1
C10-C11-C12: 119.8
C11-C12-C13: 120.1